**Calculated bond lengths and angles (gas phase, atoms numbered as in the SMILES, hydrogens last)**

CC(=O)C[C@H]1C[C@@H]1/C=C\Cc1ccccc1:

bond: length (Å)
C1-C2: 1.505
C2=O3: 1.212
C2-C4: 1.514
C4-C5: 1.501
C5-C6: 1.501
C6-C7: 1.504
C7-C8: 1.486
C8=C9: 1.337
C9-C10: 1.504
C10-C11: 1.516
C11:C12: 1.397
C12:C13: 1.390
C13:C14: 1.392
C14:C15: 1.390
C15:C16: 1.392
C7-C5: 1.511
C16:C11: 1.394

angle: value (degrees)
C1-C2-O3: 121.9
C1-C2-C4: 116.1
O3-C2-C4: 122.0
C2-C4-C5: 114.5
C4-C5-C6: 118.3
C4-C5-C7: 119.0
C6-C5-C7: 59.9
C5-C6-C7: 60.4
C6-C7-C8: 119.5
C6-C7-C5: 59.7
C8-C7-C5: 121.3
C7-C8-C9: 124.3
C8-C9-C10: 124.3
C9-C10-C11: 116.1

CC(=O)C[C@H]1C[C@H]1/C=C\N(C)C:

bond: length (Å)
C1-C2: 1.507
C2=O3: 1.212
C2-C4: 1.515
C4-C5: 1.502
C5-C6: 1.502
C6-C7: 1.506
C7-C8: 1.486
C8=C9: 1.344
C9-N10: 1.396
N10-C11: 1.456
N10-C12: 1.451
C7-C5: 1.514

angle: value (degrees)
C1-C2-O3: 121.9
C1-C2-C4: 115.8
O3-C2-C4: 122.3
C2-C4-C5: 113.8
C4-C5-C6: 119.5
C4-C5-C7: 121.1
C6-C5-C7: 59.9
C5-C6-C7: 60.4
C6-C7-C8: 118.5
C6-C7-C5: 59.6
C8-C7-C5: 121.5
C7-C8-C9: 127.4
C8-C9-N10: 128.1
C9-N10-C11: 117.3

CC(=O)C[C@H]1C[C@@H]1/C=C\N(C)C:

bond: length (Å)
C1-C2: 1.507
C2=O3: 1.213
C2-C4: 1.514
C4-C5: 1.510
C5-C6: 1.502
C6-C7: 1.507
C7-C8: 1.485
C8=C9: 1.342
C9-N10: 1.402
N10-C11: 1.457
N10-C12: 1.452
C7-C5: 1.508

angle: value (degrees)
C1-C2-O3: 121.7
C1-C2-C4: 116.8
O3-C2-C4: 121.4
C2-C4-C5: 113.4
C4-C5-C6: 118.8
C4-C5-C7: 120.4
C6-C5-C7: 60.1
C5-C6-C7: 60.2
C6-C7-C8: 117.8
C6-C7-C5: 59.7
C8-C7-C5: 119.3
C7-C8-C9: 126.4
C8-C9-N10: 127.0
C9-N10-C11: 115.6

CC(=O)C[C@H]1C[C@H]1/C=C\OC(C)=O:

bond: length (Å)
C1-C2: 1.504
C2=O3: 1.213
C2-C4: 1.517
C4-C5: 1.501
C5-C6: 1.500
C6-C7: 1.504
C7-C8: 1.482
C8=C9: 1.330
C9-O10: 1.382
O10-C11: 1.361
C11-C12: 1.493
C11=O13: 1.202
C7-C5: 1.514

angle: value (degrees)
C1-C2-O3: 122.0
C1-C2-C4: 116.5
O3-C2-C4: 121.5
C2-C4-C5: 113.0
C4-C5-C6: 120.3
C4-C5-C7: 119.1
C6-C5-C7: 59.9
C5-C6-C7: 60.5
C6-C7-C8: 119.7
C6-C7-C5: 59.6
C8-C7-C5: 119.5
C7-C8-C9: 123.6
C8-C9-O10: 119.5
C9-O10-C11: 115.9

CC(=O)C[C@H]1C[C@H]1/C=C\OC(F)(F)F:

bond: length (Å)
C1-C2: 1.506
C2=O3: 1.210
C2-C4: 1.519
C4-C5: 1.500
C5-C6: 1.498
C6-C7: 1.506
C7-C8: 1.479
C8=C9: 1.328
C9-O10: 1.387
O10-C11: 1.345
C11-F12: 1.315
C11-F13: 1.333
C11-F14: 1.339
C7-C5: 1.514

angle: value (degrees)
C1-C2-O3: 122.1
C1-C2-C4: 116.4
O3-C2-C4: 121.5
C2-C4-C5: 112.3
C4-C5-C6: 120.8
C4-C5-C7: 118.9
C6-C5-C7: 60.0
C5-C6-C7: 60.5
C6-C7-C8: 119.6
C6-C7-C5: 59.5
C8-C7-C5: 119.5
C7-C8-C9: 124.0
C8-C9-O10: 119.5
C9-O10-C11: 115.4

CC(=O)C[C@H]1C[C@@H]1/C=C/OC(F)(F)F:

bond: length (Å)
C1-C2: 1.506
C2=O3: 1.212
C2-C4: 1.517
C4-C5: 1.498
C5-C6: 1.502
C6-C7: 1.510
C7-C8: 1.481
C8=C9: 1.326
C9-O10: 1.390
O10-C11: 1.344
C11-F12: 1.335
C11-F13: 1.333
C11-F14: 1.319
C7-C5: 1.500

angle: value (degrees)
C1-C2-O3: 121.9
C1-C2-C4: 116.5
O3-C2-C4: 121.6
C2-C4-C5: 112.3
C4-C5-C6: 121.3
C4-C5-C7: 119.4
C6-C5-C7: 60.4
C5-C6-C7: 59.7
C6-C7-C8: 121.0
C6-C7-C5: 59.9
C8-C7-C5: 120.7
C7-C8-C9: 121.4
C8-C9-O10: 119.4
C9-O10-C11: 115.6